Bonds broken and formed (computed, isolated molecules, 298.15 K, bond dissociation enthalpies in kJ/mol, machine-learned potential, ±3 kJ/mol):

CC(=O)c1nc2ccc(C)cc2[nH]1 + OO -> CO + CC(=O)c1nc2ccc(O)cc2[nH]1; broken C-C in CC(=O)c1nc2ccc(C)cc2[nH]1 433.0, O-O in OO 209.5; formed C-O in CO 384.1, C-O in CC(=O)c1nc2ccc(O)cc2[nH]1 465.9; ΔH 642.5 - 850.0 = -207.5 kJ/mol

CC(=O)c1nc2ccc(C3CC3)cc2[nH]1 + BrBr -> CC(=O)c1nc2ccc(Br)cc2[nH]1 + BrC1CC1; broken C-C in CC(=O)c1nc2ccc(C3CC3)cc2[nH]1 472.6, Br-Br in BrBr 192.5; formed C-Br in CC(=O)c1nc2ccc(Br)cc2[nH]1 343.2, C-Br in BrC1CC1 324.3; ΔH 665.1 - 667.5 = -2.4 kJ/mol